## Electron affinities of radicals (computed, gas phase, 298.15 K, from a machine-learned potential, ±2 kJ/mol)

radical: anion | electron affinity (kJ/mol)
- C=CC=CC[NH]: C=CC=CC[NH-] | 102
- CC[N]C(=O)c1cccc(SC)c1: CC[N-]C(=O)c1cccc(SC)c1 | 287
- N#C[CH]c1cccs1: N#C[CH-]c1cccs1 | 182
- O=C([N]Br)NCO: O=C([N-]Br)NCO | 303
- O=C([N]CO)NBr: O=C([N-]CO)NBr | 316
- N#C[CH]C(=O)C(=O)CC(=O)O: N#C[CH-]C(=O)C(=O)CC(=O)O | 394
- N#CCC(=O)C(=O)[CH]C(=O)O: N#CCC(=O)C(=O)[CH-]C(=O)O | 363
- N#CCC(=O)C(=O)CC([O])=O: N#CCC(=O)C(=O)CC(=O)[O-] | 446